## Proton affinities, computed (gas phase, 298.15 K, machine-learned potential, ±0.4 kcal/mol)

### CSCCC=O

ion formed,atom,proton affinity (kcal/mol)
C[SH+]CCC=O,S,204.3
CSCCC=[OH+],O,200.7

### C1Cc2nsnc2CN1

ion formed,atom,proton affinity (kcal/mol)
C1Cc2nsnc2C[NH2+]1,N,216.3
C1Cc2[nH+]snc2CN1,N,207.6
C1Cc2ns[nH+]c2CN1,N,206.6